# Computed enthalpies of isomers (gas phase, 298.15 K)

## C8H11FO2 (±0.2 kcal/mol)

isomer                     relative enthalpy (kcal/mol)
C=CO[C@@H](/C=C/CF)C(C)=O  0.0
C=CO[C@@H](/C=C\CF)C(C)=O  0.9

## C8H15NO3S2 (±0.2 kcal/mol)

isomer                                   relative enthalpy (kcal/mol)
NS(=O)(=O)[C@@H]1CCC[C@H]2OCSC[C@@H]12   0.0
NS(=O)(=O)[C@@H]1CCC[C@@H]2OCSC[C@H]21   1.1
NS(=O)(=O)[C@@H]1CCC[C@H]2OCSC[C@H]12    2.6
NS(=O)(=O)[C@@H]1CCC[C@@H]2OCSC[C@@H]21  4.0

## C6H7NO (±0.4 kcal/mol)

isomer                  relative enthalpy (kcal/mol)
Nc1cccc(O)c1            0.0
CC(=O)c1ccc[nH]1        1.8
Cc1ccc(C=O)[nH]1        4.9
C=Cc1ccc(O)[nH]1        21.4
c1c[nH]c([C@@H]2CO2)c1  36.8

## C17H26N2O2 (±0.3 kcal/mol)

isomer                                                           relative enthalpy (kcal/mol)
C#CC#C[C@@H]1C[C@@H](C)[C@H](C(C)(C)C)[C@H](/C=N/O)C[C@@H](O)N1  0.0
C#CC#C[C@@H]1C[C@H](C)[C@@H](C(C)(C)C)[C@@H](/C=N/O)C[C@H](O)N1  1.9
C#CC#C[C@@H]1C[C@@H](C)[C@H](C(C)(C)C)[C@@H](/C=N/O)C[C@H](O)N1  3.3
C#CC#C[C@@H]1C[C@H](C)[C@@H](C(C)(C)C)[C@H](/C=N/O)C[C@@H](O)N1  3.8

## C6H10O2S (±0.4 kcal/mol)

isomer                  relative enthalpy (kcal/mol)
C=CCSCOC(C)=O           0.0
C=C(C)C(=O)C[S@@](C)=O  18.9
COCC(=S)C[C@@H]1CO1     45.9

## C7H7F3O6 (±0.7 kcal/mol)

isomer                         relative enthalpy (kcal/mol)
CC(=O)OCC(=O)OC(=O)COC(F)(F)F  0.0
COC(=O)CC(=O)OC(=O)COC(F)(F)F  0.6